Tautomeric equilibria (computed, isolated molecules, 298.15 K, ±3 kJ/mol)

| tautomer A | tautomer B | ΔH (A to B) (kJ/mol) | ΔG (A to B) (kJ/mol) | B at equilibrium (%) |
| --- | --- | --- | --- | --- |
| CC(=O)Nc1ccc(C)cc1Cl | CC(O)=Nc1ccc(C)cc1Cl | 45 | 48 | <1 |
| CC(=O)Nc1ccc(C)cc1Cl | C=C(O)Nc1ccc(C)cc1Cl | 103 | 106 | <1 |
| CC(=O)Nc1ccc(C2CC2)c(F)c1 | CC(O)=Nc1ccc(C2CC2)c(F)c1 | 43 | 44 | <1 |
| CC(=O)Nc1ccc(C2CC2)c(F)c1 | C=C(O)Nc1ccc(C2CC2)c(F)c1 | 102 | 104 | <1 |
| CC(=O)Nc1ccc(CN)c(C#N)c1 | C=C(O)Nc1ccc(CN)c(C#N)c1 | 101 | 103 | <1 |
| CC(=O)Nc1ccc(CN)c(C#N)c1 | CC(O)=Nc1ccc(CN)c(C#N)c1 | 40 | 42 | <1 |
| CC(=O)Nc1ccc(N(C)C)cc1NC(C)=O | C=C(O)Nc1ccc(N(C)C)cc1NC(C)=O | 98 | 99 | <1 |
| CC(=O)Nc1ccc(N(C)C)cc1NC(C)=O | C=C(O)Nc1cc(N(C)C)ccc1NC(C)=O | 102 | 106 | <1 |
| CC(=O)Nc1ccc(N(C)C)cc1NC(C)=O | CC(O)=Nc1ccc(N(C)C)cc1N=C(C)O | 88 | 91 | <1 |
| CC(=O)Nc1ccc(N(C)C)cc1NC(C)=O | C=C(O)Nc1ccc(N(C)C)cc1NC(=C)O | 206 | 210 | <1 |
| CC(=O)Nc1ccc(OC(C)=O)c(N)c1 | C=C(O)Nc1ccc(OC(=C)O)c(N)c1 | 201 | 206 | <1 |
| CC(=O)Nc1ccc(OC(C)=O)c(N)c1 | C=C(O)Oc1ccc(NC(C)=O)cc1N | 98 | 101 | <1 |
| CC(=O)Nc1ccc(OC(C)=O)c(N)c1 | CC(=O)Oc1ccc(N=C(C)O)cc1N | 43 | 46 | <1 |
| CC(=O)Nc1ccc(OC(C)=O)c(N)c1 | C=C(O)Nc1ccc(OC(C)=O)c(N)c1 | 101 | 106 | <1 |
| CC(=O)Nc1ccc(S)c(-c2ccccc2)c1 | CC(O)=NC1=CC(c2ccccc2)C(=S)C=C1 | 155 | 159 | <1 |
| CC(=O)Nc1ccc(S)c(-c2ccccc2)c1 | C=C(O)Nc1ccc(S)c(-c2ccccc2)c1 | 101 | 103 | <1 |
| CC(=O)Nc1ccc(S)c(-c2ccccc2)c1 | CC(=O)NC1=CC(c2ccccc2)C(=S)C=C1 | 116 | 117 | <1 |
| CC(=O)Nc1ccc(S)c(-c2ccccc2)c1 | C=C(O)NC1=CC(c2ccccc2)C(=S)C=C1 | 212 | 216 | <1 |
| CC(=O)Oc1cc(C#N)ccc1O | C=C(O)Oc1cc(C#N)ccc1O | 105 | 105 | <1 |
| CC(=O)Oc1cc(C#N)ccc1O | C=C(O)OC1C=C(C#N)C=CC1=O | 204 | 206 | <1 |
| CC(=O)Oc1cc(C#N)ccc1O | CC(=O)OC1C=C(C#N)C=CC1=O | 95 | 93 | <1 |
| CC(=O)Oc1cc(C(C)(C)C)ccc1N(C)C | C=C(O)Oc1cc(C(C)(C)C)ccc1N(C)C | 91 | 97 | <1 |
| CC(=O)Oc1cc(C(C)C)ccc1C(C)(C)C | C=C(O)Oc1cc(C(C)C)ccc1C(C)(C)C | 102 | 105 | <1 |
| CC(=O)Oc1cc(C(N)=O)ccc1C | C=C(O)OC1=CC(C(=N)O)C=CC1=C | 278 | 282 | <1 |
| CC(=O)Oc1cc(C(N)=O)ccc1C | CC(=O)Oc1cc(C(=N)O)ccc1C | 48 | 49 | <1 |
| CC(=O)Oc1cc(C(N)=O)ccc1C | C=C(O)Oc1cc(C(N)=O)ccc1C | 102 | 104 | <1 |
| CC(=O)Oc1cc(C(N)=O)ccc1C | C=c1ccc(=C(N)O)cc1OC(C)=O | 169 | 170 | <1 |
| CC(=O)Oc1cc(C(N)=O)ccc1N(C)C | CC(=O)Oc1cc(C(=N)O)ccc1N(C)C | 48 | 49 | <1 |
| CC(=O)Oc1cc(C(N)=O)ccc1N(C)C | C=C(O)Oc1cc(C(N)=O)ccc1N(C)C | 94 | 100 | <1 |
| CC(=O)Oc1cc(C(N)=O)ccc1N(C)C | C=C(O)Oc1cc(C(=N)O)ccc1N(C)C | 142 | 149 | <1 |
| CC(=O)Oc1cc(C=O)ccc1C(C)C | CC(=O)Oc1cc(=CO)ccc1=C(C)C | 125 | 124 | <1 |
| CC(=O)Oc1cc(C=O)ccc1C(C)C | C=C(O)OC1=CC(C=O)C=CC1=C(C)C | 243 | 245 | <1 |
| CC(=O)Oc1cc(C=O)ccc1C(C)C | C=C(O)Oc1cc(C=O)ccc1C(C)C | 102 | 104 | <1 |
| CC(=O)Oc1cc(C=O)ccc1C(C)C | C=C(O)Oc1cc(=CO)ccc1=C(C)C | 225 | 225 | <1 |